Geometry and vibrations, computed (gas phase, Å, at the energy minimum)

N[C@@H](C(=O)NCOc1ccccc1)[C@H]1CO1, C11H14N2O3

Vibrational wavenumbers, cm⁻¹: 21, 37, 66, 75, 110, 121, 158, 204, 240, 263, 284, 312, 351, 374, 398, 422, 471, 507, 521, 589, 621, 630, 668, 708, 710, 739, 770, 794, 823, 850, 876, 910, 920, 943, 966, 987, 1001, 1015, 1018, 1043, 1065, 1096, 1103, 1120, 1147, 1164, 1168, 1170, 1186, 1196, 1202, 1248, 1275, 1284, 1311, 1337, 1347, 1365, 1382, 1427, 1438, 1492, 1527, 1530, 1535, 1560, 1639, 1650, 1655, 1748, 3041, 3086, 3128, 3143, 3166, 3182, 3190, 3202, 3209, 3212, 3227, 3494, 3566, 3590
Zero-point energy: 154.8 kcal/mol
Entropy at 298.15 K (vibrations below 60 cm^-1 counted as 60): 503.4 J/(mol K)
Rotational constants (GHz): 0.754, 0.433, 0.344

30
N[C@@H](C(=O)NCOc1ccccc1)[C@H]1CO1 C11H14N2O3
H 1.02 -2.99 0.81
C 2.18 -1.66 2.04
H -3.28 -0.03 -1.48
H 3.16 1.45 1.09
C 2.70 0.47 1.05
C -2.28 -0.46 0.35
H 1.36 1.67 -2.87
C -1.19 0.07 -1.74
C 2.02 0.10 -0.11
H 2.24 -2.35 2.87
C 1.41 -1.14 -0.20
H 1.16 -0.09 -2.65
O 2.01 1.04 -1.11
N -0.26 1.06 -1.71
C 1.50 -2.02 0.89
H 3.32 -0.12 3.01
C -2.44 0.37 -0.91
H -1.12 1.02 1.48
O -2.99 -0.00 1.50
H -0.51 1.88 -1.18
H -1.07 -0.68 2.17
H -3.06 2.27 -1.29
C -1.54 0.03 1.51
C 2.78 -0.41 2.12
H -2.33 -1.53 0.18
H 0.86 -1.45 -1.08
H -3.12 1.84 0.28
C 1.09 0.89 -2.17
N -2.57 1.77 -0.57
O -1.05 -1.00 -2.30

CN(C)[C@]1(Cl)C[C@@H](C(=O)O[C@@H](O[C@@]23CCC[C@@H]2SCN3)C(N)=O)C1, C15H24ClN3O4S

Vibrational wavenumbers, cm⁻¹: 18, 24, 30, 41, 50, 55, 61, 77, 89, 109, 120, 165, 178, 196, 200, 220, 227, 229, 239, 256, 294, 318, 328, 340, 351, 364, 373, 384, 412, 423, 436, 481, 492, 514, 519, 550, 569, 579, 584, 613, 622, 657, 685, 716, 724, 739, 742, 780, 811, 838, 855, 868, 887, 896, 931, 951, 959, 986, 990, 1005, 1010, 1024, 1041, 1054, 1061, 1074, 1087, 1093, 1103, 1104, 1106, 1125, 1134, 1137, 1165, 1180, 1189, 1191, 1196, 1204, 1209, 1236, 1238, 1262, 1270, 1285, 1290, 1294, 1298, 1310, 1340, 1348, 1350, 1360, 1371, 1383, 1400, 1426, 1444, 1463, 1472, 1479, 1487, 1489, 1490, 1497, 1500, 1503, 1508, 1510, 1530, 1605, 1785, 1804, 3000, 3003, 3042, 3048, 3070, 3075, 3082, 3084, 3094, 3096, 3096, 3102, 3108, 3111, 3115, 3128, 3135, 3137, 3147, 3160, 3164, 3543, 3602, 3742
Zero-point energy: 249.5 kcal/mol
Entropy at 298.15 K (vibrations below 60 cm^-1 counted as 60): 694.7 J/(mol K)
Rotational constants (GHz): 0.337, 0.128, 0.103

48
CN(C)[C@]1(Cl)C[C@@H](C(=O)O[C@@H](O[C@@]23CCC[C@@H]2SCN3)C(N)=O)C1 C15H24ClN3O4S
C -1.51 -0.91 0.55
O -0.40 -1.64 0.27
H -1.90 -1.58 2.49
H -2.02 3.52 5.04
H -0.40 0.84 -1.54
C 1.52 1.66 -2.26
H 0.98 1.63 4.27
H -1.12 -1.84 -1.65
C 0.94 -0.66 -2.37
C -2.00 3.14 4.02
C -0.30 -2.20 -1.03
C 0.66 0.61 -1.58
H -3.01 1.03 1.61
H 0.67 3.27 3.66
C 2.41 -0.51 -2.89
O -2.32 -0.58 -0.27
O -1.29 -4.18 -0.16
H 1.01 0.46 -0.55
H 0.58 -0.01 2.09
H -0.15 -0.40 3.67
Cl -0.60 2.36 1.25
C -1.59 -0.64 2.02
H -1.75 3.96 3.34
H -2.99 2.77 3.77
H 1.64 2.56 -1.67
C -2.41 0.60 2.40
C 0.30 2.48 4.32
H -0.30 0.10 -3.77
H 1.25 -3.97 -2.01
S 2.36 -0.75 -4.69
H 1.09 1.95 -3.22
H 3.04 -1.27 -2.43
H -3.01 0.44 3.30
C 0.69 -1.48 -4.57
N -1.04 2.06 3.94
H 3.40 0.87 -1.55
O 0.93 -1.87 -1.59
N 0.46 -4.44 -1.59
C -0.42 -3.71 -0.86
C -0.33 -0.00 2.67
H 0.77 -2.55 -4.35
C 2.84 0.91 -2.49
H 0.16 -1.34 -5.50
H 3.48 1.38 -3.24
H 0.28 2.85 5.34
N 0.02 -0.81 -3.48
H 0.46 -5.43 -1.47
C -1.10 1.33 2.75